Reaction enthalpies from bond strengths (calculated, isolated molecules, 298.15 K, bond dissociation enthalpies in kJ/mol, from a machine-learned potential, ±2 kJ/mol):

Oc1ccc2nc(F)[nH]c2c1 + C → COc1ccc2nc(F)[nH]c2c1 + [H][H]: ΔH 97 kJ/mol
  broken: O-H in Oc1ccc2nc(F)[nH]c2c1 353, C-H in C 438
  formed: O-C in COc1ccc2nc(F)[nH]c2c1 259, H-H in [H][H] 435